Electron affinities of radicals, calculated (gas phase, 298.15 K, ±2 kJ/mol)

radical: anion; electron affinity (kJ/mol)
CC(C)C1[CH]C(=O)N(C(C)C)CC1: CC(C)C1[CH-]C(=O)N(C(C)C)CC1; 139.0
CC(C)(C)N1CCC(c2ccccc2)[CH]C1=O: CC(C)(C)N1CCC(c2ccccc2)[CH-]C1=O; 157.6
CC(C)C1[CH]C(=O)N(C(F)(F)F)CC1: CC(C)C1[CH-]C(=O)N(C(F)(F)F)CC1; 194.4
CC(C)C1[CH]C(=O)N(C(N)=O)CC1: CC(C)C1[CH-]C(=O)N(C(N)=O)CC1; 205.4
CC(C)C1[CH]C(=O)N(C#N)CC1: CC(C)C1[CH-]C(=O)N(C#N)CC1; 218.3
CC(C)C1CCN(C([NH])=O)C(=O)C1: CC(C)C1CCN(C([NH-])=O)C(=O)C1; 275.4
CC(C)C1CCN(C([O])=O)C(=O)C1: CC(C)C1CCN(C(=O)[O-])C(=O)C1; 338.8